**Geometry and vibrations of O=C(O)CS(=O)(=O)c1ccccc1[N+](=O)[O-], C8H7NO6S, computed (isolated molecules, Å, at the energy minimum)**

Vibrational wavenumbers, cm⁻¹: 34, 41, 55, 68, 110, 142, 158, 169, 217, 243, 277, 316, 367, 392, 394, 434, 465, 523, 540, 580, 584, 639, 658, 701, 720, 735, 757, 795, 828, 867, 899, 917, 921, 984, 1015, 1058, 1081, 1118, 1150, 1173, 1183, 1198, 1219, 1269, 1293, 1332, 1390, 1398, 1406, 1455, 1478, 1507, 1601, 1627, 1643, 1814, 3098, 3173, 3201, 3214, 3224, 3229, 3762
Zero-point energy: 98.4 kcal/mol
Entropy at 298.15 K (vibrations below 60 cm^-1 counted as 60): 504.2 J/(mol K)
Rotational constants (GHz): 0.732, 0.422, 0.345

23
C8H7NO6S
O -1.4043 -1.9882 1.0034
C -2.3547 -1.3422 0.6501
O -3.5959 -1.5199 1.1211
C -2.2983 -0.2407 -0.3736
S -1.2717 1.1022 0.1994
O -1.3740 2.1622 -0.7517
O -1.6016 1.3143 1.5756
C 0.4001 0.4999 0.1618
C 0.9672 0.1308 1.3762
C 2.3091 -0.2252 1.4448
C 3.1005 -0.1864 0.3048
C 2.5528 0.2016 -0.9121
C 1.2089 0.5237 -0.9738
N 0.6839 0.8507 -2.3048
O 1.3225 1.6415 -2.9742
O -0.3243 0.2610 -2.6678
H -3.5462 -2.2307 1.7739
H -3.2705 0.2184 -0.5402
H -1.8782 -0.5985 -1.3095
H 0.3463 0.1430 2.2589
H 2.7347 -0.5200 2.3922
H 4.1459 -0.4521 0.3567
H 3.1478 0.2546 -1.8112